## Isomers, calculated (isolated molecules, 298.15 K)

### C12H23N (±2 kJ/mol)

isomer: enthalpy above the lowest of these (kJ/mol)
- C=C[C@H](C[C@@H](C=C)N(C)C)C(C)C: 81
- C=C[C@H](N/C=C/C(C)(C)C)C(C)C: 18
- CN(C)[C@H]1C=CCC[C@@H]1C(C)(C)C: 0

### C8H12BNO4 (±1 kJ/mol)

- C#C[C@]1(C(=O)O)C[C@H](B(O)O)CCN1: 2
- C#C[C@]1(C(=O)O)C[C@@H](B(O)O)CCN1: 0

### C15H17N3O2S (±4 kJ/mol)

- C#C[C@H]1[C@H](S)[C@@]2(C(=O)c3cncnn3)[C@@H](C)CCC[C@@]12O: 283
- CC(=O)CN(C)c1ccc(Cc2nnsc2C(C)=O)cc1: 53
- C=C[C@H](Nc1ccccn1)c1c(C(C)=O)nsc1CCO: 0